## Vibrations, computed (isolated molecules, harmonic)

### CNCC(N)=O, C3H8N2O

Harmonic vibrations (cm^-1): 68, 128, 207, 294, 325, 380, 512, 526, 578, 702, 785, 884, 955, 1009, 1100, 1147, 1164, 1184, 1294, 1360, 1383, 1459, 1480, 1491, 1507, 1527, 1593, 1773, 2994, 3016, 3086, 3093, 3131, 3556, 3589, 3740
Zero-point energy: 317 kJ/mol
Entropy at 298.15 K (vibrations below 60 cm^-1 counted as 60): 343.2 J/(mol K)
Rotational constants (GHz): 6.717, 2.346, 2.099

### C[C@H]1CCC(=O)[C@@H](c2ccccc2)C1, C13H16O

Harmonic vibrations (cm^-1): 39, 59, 81, 100, 193, 209, 235, 249, 262, 306, 358, 410, 422, 448, 470, 516, 557, 627, 645, 707, 709, 754, 774, 826, 842, 855, 891, 922, 943, 949, 984, 989, 1004, 1019, 1025, 1048, 1058, 1081, 1094, 1118, 1128, 1163, 1173, 1195, 1202, 1228, 1254, 1277, 1283, 1321, 1327, 1337, 1348, 1359, 1384, 1396, 1403, 1416, 1479, 1488, 1490, 1503, 1506, 1507, 1535, 1633, 1656, 1774, 2998, 3009, 3020, 3024, 3030, 3034, 3076, 3079, 3104, 3113, 3120, 3166, 3180, 3188, 3197, 3207
Zero-point energy: 682 kJ/mol
Entropy at 298.15 K (vibrations below 60 cm^-1 counted as 60): 461.9 J/(mol K)
Rotational constants (GHz): 1.384, 0.412, 0.369

### C#C[C@H]1C[C@H](S)CC[C@H]1C=C, C10H14S

Harmonic vibrations (cm^-1): 72, 76, 98, 130, 200, 211, 216, 252, 284, 288, 346, 391, 417, 437, 502, 596, 642, 651, 654, 693, 754, 810, 865, 871, 903, 919, 938, 957, 1007, 1022, 1025, 1042, 1087, 1091, 1134, 1185, 1205, 1220, 1242, 1272, 1291, 1307, 1327, 1332, 1337, 1362, 1389, 1390, 1398, 1466, 1484, 1493, 1502, 1692, 2165, 2702, 3020, 3020, 3035, 3037, 3051, 3065, 3085, 3089, 3095, 3140, 3151, 3234, 3460
Zero-point energy: 555 kJ/mol
Entropy at 298.15 K (vibrations below 60 cm^-1 counted as 60): 444.4 J/(mol K)
Rotational constants (GHz): 1.628, 0.589, 0.500

### C#C[C@H]1C[C@H](S)CC[C@@H]1C=C, C10H14S

Harmonic vibrations (cm^-1): 66, 90, 102, 134, 174, 208, 213, 251, 326, 328, 366, 394, 439, 485, 519, 570, 606, 641, 648, 654, 724, 795, 850, 881, 921, 938, 942, 960, 1002, 1032, 1046, 1058, 1076, 1093, 1117, 1161, 1194, 1212, 1244, 1286, 1292, 1314, 1331, 1340, 1354, 1364, 1383, 1390, 1409, 1460, 1481, 1494, 1501, 1690, 2169, 2704, 2990, 3024, 3028, 3037, 3044, 3080, 3084, 3087, 3090, 3152, 3163, 3241, 3464
Zero-point energy: 556 kJ/mol
Entropy at 298.15 K (vibrations below 60 cm^-1 counted as 60): 441.7 J/(mol K)
Rotational constants (GHz): 1.225, 0.745, 0.560